Conformers of C/N=C(\CS(C)(=O)=O)OC (computed, gas phase, atoms numbered as in the SMILES, hydrogens last, from a machine-learned potential, ±0.1 kcal/mol)

conformer: shape | ΔE (kcal/mol)
1: N2-C3-C4-S5 -90°; C3-C4-S5-C6 -63°; N2-C3-O9-C10 0° | 0.00
2: N2-C3-C4-S5 -94°; C3-C4-S5-C6 60°; N2-C3-O9-C10 3° | 2.09
3: N2-C3-C4-S5 -85°; C3-C4-S5-C6 -174°; N2-C3-O9-C10 4° | 2.24
4: N2-C3-C4-S5 111°; C3-C4-S5-C6 -36°; N2-C3-O9-C10 0° | 3.16